## Interaction energies (calculated, isolated molecules, molecules kept rigid in the shapes that they have in contact, zero with the same shapes far apart, ±0.1 kcal/mol)

### NC=O (formamide) and O=CC=O (glyoxal), O···C

distance (Å): energy (kcal/mol)
2.29: -4.4
2.49: -7.5
2.69: -8.2
2.89: -7.8
3.09: -6.9
3.39: -5.4
3.69: -4.1
4.19: -2.6
4.69: -1.6
5.69: -0.7
6.69: -0.4
8.69: -0.1

### CC(=O)[O-] (acetate) and C1CCCC1 (cyclopentane), O···C

2.89: -6.1
3.09: -8.8
3.29: -9.4
3.49: -9.1
3.69: -8.2
3.99: -6.8
4.29: -5.4
4.79: -3.7
5.29: -2.6
6.29: -1.3
7.29: -0.7
9.29: -0.3

### C=C[C@@H](S)C=O and N (ammonia), C···N

3.03: -2.8
3.23: -4.5
3.43: -4.9
3.63: -4.7
3.83: -4.2
4.13: -3.3
4.43: -2.5
4.93: -1.6
5.43: -1.0
6.43: -0.5
7.43: -0.2
9.43: -0.1

### F (hydrogen fluoride) and Oc1ccccn1 (2-hydroxypyridine), H···N

1.22: -1.7
1.42: -13.2
1.62: -15.6
1.82: -14.3
2.02: -12.0
2.32: -8.4
2.62: -5.6
3.12: -2.7
3.62: -1.3
4.62: -0.3
5.62: -0.1
7.62: 0.0

### N=C=NCCl and FC(F)F (fluoroform), Cl···F

3.18: -2.6
3.38: -3.7
3.58: -4.0
3.78: -3.8
3.98: -3.4
4.28: -2.8
4.58: -2.2
5.08: -1.4
5.58: -0.9
6.58: -0.4
7.58: -0.2
9.58: -0.1

### [Cl-] (chloride) and c1ccccc1 (benzene), Cl···C

3.09: -6.1
3.29: -8.3
3.49: -8.8
3.69: -8.5
3.89: -7.8
4.19: -6.6
4.49: -5.4
4.99: -3.9
5.49: -2.8
6.49: -1.5
7.49: -0.8
9.49: -0.4